Reaction enthalpies from bond strengths (computed, isolated molecules, 298.15 K, bond dissociation enthalpies in kcal/mol, from a machine-learned potential, ±0.4 kcal/mol)

CC(=O)NCF + water (O) → CC(=O)NC(O)F + hydrogen ([H][H])
Broken: C-H in CC(=O)NCF 99.0, O-H in water (O) 118.6
Formed: C-O in CC(=O)NC(O)F 105.3, H-H in hydrogen ([H][H]) 104.1
ΔH = 217.6 - 209.4 = 8.2 kcal/mol